## Electron affinities of radicals, computed (gas phase, 298.15 K, ±1.8 kJ/mol)

radical	anion	electron affinity (kJ/mol)
[O]B(O)C1OCOO1	[O-]B(O)C1OCOO1	347.0
[O]C1OCOO1	[O-]C1OCOO1	329.8
[S]C1OCOO1	[S-]C1OCOO1	275.0